**Vibrations, computed (gas phase, harmonic)**

**C=C[C@H]1CCC[C@H](Cl)C1, C8H13Cl**

Harmonic vibrations (cm^-1): 73, 96, 139, 230, 269, 296, 319, 391, 426, 479, 499, 597, 675, 704, 800, 869, 874, 905, 932, 939, 963, 1000, 1020, 1058, 1073, 1112, 1122, 1153, 1167, 1227, 1251, 1289, 1296, 1306, 1325, 1338, 1357, 1379, 1387, 1396, 1400, 1465, 1475, 1483, 1494, 1503, 1693, 3007, 3011, 3021, 3043, 3044, 3080, 3090, 3094, 3096, 3105, 3126, 3144, 3235
Zero-point energy: 5.291 eV
Entropy at 298.15 K (vibrations below 60 cm^-1 counted as 60): 391.0 J/(mol K)
Rotational constants (GHz): 2.064, 0.953, 0.777

**C=C[C@H]1CCC[C@H](N(C)C)C1, C10H19N**

Harmonic vibrations (cm^-1): 54, 74, 88, 124, 210, 234, 246, 269, 306, 348, 352, 384, 444, 465, 485, 518, 527, 661, 685, 794, 809, 868, 892, 915, 931, 938, 962, 1004, 1021, 1033, 1056, 1068, 1073, 1108, 1119, 1132, 1151, 1157, 1197, 1216, 1249, 1264, 1292, 1295, 1310, 1323, 1338, 1361, 1366, 1382, 1385, 1396, 1400, 1440, 1464, 1473, 1485, 1488, 1493, 1500, 1503, 1515, 1516, 1534, 1691, 2896, 2930, 2938, 3005, 3025, 3036, 3040, 3044, 3073, 3085, 3085, 3089, 3095, 3098, 3123, 3132, 3136, 3141, 3231
Zero-point energy: 7.537 eV
Entropy at 298.15 K (vibrations below 60 cm^-1 counted as 60): 440.3 J/(mol K)
Rotational constants (GHz): 1.639, 0.797, 0.623

**C=C[C@H]1CCC[C@@H](N(C)C)C1, C10H19N**

Harmonic vibrations (cm^-1): 64, 70, 119, 122, 179, 251, 257, 260, 287, 298, 332, 369, 399, 432, 468, 499, 516, 565, 684, 796, 845, 873, 889, 910, 932, 950, 964, 994, 1020, 1050, 1065, 1074, 1087, 1113, 1123, 1134, 1157, 1164, 1192, 1224, 1248, 1277, 1293, 1297, 1314, 1321, 1329, 1350, 1367, 1380, 1381, 1389, 1417, 1444, 1464, 1472, 1486, 1488, 1491, 1496, 1504, 1509, 1513, 1525, 1691, 2948, 2954, 3004, 3006, 3013, 3021, 3022, 3031, 3068, 3074, 3076, 3078, 3079, 3091, 3116, 3127, 3129, 3142, 3232
Zero-point energy: 7.525 eV
Entropy at 298.15 K (vibrations below 60 cm^-1 counted as 60): 443.9 J/(mol K)
Rotational constants (GHz): 1.626, 0.694, 0.556

**C=C[C@H]1CCC[C@@H](N)C1, C8H15N**

Harmonic vibrations (cm^-1): 76, 116, 160, 232, 263, 265, 334, 359, 400, 415, 467, 511, 555, 681, 797, 851, 855, 893, 908, 932, 944, 962, 994, 1021, 1042, 1076, 1088, 1092, 1120, 1155, 1190, 1220, 1260, 1282, 1287, 1302, 1320, 1327, 1346, 1366, 1381, 1388, 1413, 1428, 1465, 1486, 1489, 1496, 1508, 1655, 1692, 2940, 3008, 3015, 3020, 3024, 3025, 3065, 3070, 3077, 3082, 3129, 3142, 3231, 3493, 3579
Zero-point energy: 5.999 eV
Entropy at 298.15 K (vibrations below 60 cm^-1 counted as 60): 389.9 J/(mol K)
Rotational constants (GHz): 2.718, 1.073, 0.826

**C=C[C@H]1CCC[C@@H](NC(C)=O)C1, C10H17NO**

Harmonic vibrations (cm^-1): 40, 50, 64, 86, 91, 126, 211, 240, 268, 300, 334, 373, 389, 403, 461, 477, 508, 550, 624, 665, 686, 801, 855, 886, 908, 934, 938, 946, 984, 997, 1008, 1020, 1058, 1059, 1090, 1111, 1119, 1150, 1174, 1196, 1239, 1256, 1283, 1294, 1300, 1321, 1326, 1353, 1362, 1381, 1381, 1394, 1402, 1415, 1465, 1479, 1487, 1489, 1495, 1496, 1508, 1546, 1693, 1741, 2994, 3009, 3014, 3021, 3029, 3055, 3056, 3076, 3079, 3084, 3097, 3127, 3135, 3144, 3153, 3234, 3645
Zero-point energy: 7.020 eV
Entropy at 298.15 K (vibrations below 60 cm^-1 counted as 60): 474.3 J/(mol K)
Rotational constants (GHz): 1.875, 0.447, 0.393

**C=C[C@H]1CCC[C@H](ON=O)C1, C8H13NO2**

Harmonic vibrations (cm^-1): 43, 67, 87, 126, 170, 251, 266, 274, 294, 336, 397, 462, 500, 513, 580, 677, 717, 791, 821, 864, 876, 908, 928, 939, 963, 1002, 1020, 1035, 1060, 1073, 1109, 1133, 1167, 1190, 1233, 1271, 1292, 1305, 1325, 1338, 1366, 1372, 1384, 1388, 1400, 1405, 1466, 1476, 1485, 1495, 1504, 1689, 1694, 3008, 3026, 3031, 3042, 3042, 3072, 3081, 3085, 3092, 3094, 3126, 3144, 3235
Zero-point energy: 5.555 eV
Entropy at 298.15 K (vibrations below 60 cm^-1 counted as 60): 432.6 J/(mol K)
Rotational constants (GHz): 1.815, 0.658, 0.558